# Computed bond lengths and angles (isolated molecules, atoms numbered as in the SMILES, hydrogens last)

## CNc1nncc(CCC[C@@H]2CCCOC2)n1

bond     length (Å)
C1-N2    1.446
N2-C3    1.350
C3:N4    1.343
N4:N5    1.328
N5:C6    1.324
C6:C7    1.402
C7-C8    1.499
C8-C9    1.529
C9-C10   1.524
C10-C11  1.524
C11-C12  1.526
C12-C13  1.524
C13-C14  1.517
C14-O15  1.416
O15-C16  1.415
C7:N17   1.320
N17:C3   1.349
C16-C11  1.524

angle        value (degrees)
C1-N2-C3     122.6
N2-C3-N4     117.1
N2-C3-N17    116.5
N4-C3-N17    126.5
C3-N4-N5     117.4
N4-N5-C6     119.1
N5-C6-C7     121.9
C6-C7-C8     122.3
C6-C7-N17    119.8
C8-C7-N17    117.9
C7-C8-C9     112.1
C8-C9-C10    112.5
C9-C10-C11   114.4
C10-C11-C12  111.2

## CNc1nncc(/N=C/c2ccccc2[N+](=O)[O-])c1NC(C)=O

bond     length (Å)
C1-N2    1.451
N2-C3    1.362
C3:N4    1.339
N4:N5    1.333
N5:C6    1.318
C6:C7    1.404
C7-N8    1.403
N8=C9    1.274
C9-C10   1.468
C10:C11  1.395
C11:C12  1.390
C12:C13  1.389
C13:C14  1.391
C14:C15  1.382
C15-N16  1.468
N16=O17  1.218
N16-O18  1.225
C7:C19   1.380
C19-N20  1.405
N20-C21  1.372
C21-C22  1.506
C21=O23  1.219
C19:C3   1.423
C15:C10  1.397

angle       value (degrees)
C1-N2-C3    119.0
N2-C3-N4    116.8
N2-C3-C19   121.3
N4-C3-C19   121.8
C3-N4-N5    121.1
N4-N5-C6    119.6
N5-C6-C7    122.9
C6-C7-N8    123.6
C6-C7-C19   118.4
N8-C7-C19   118.0
C7-N8-C9    119.4
N8-C9-C10   120.6
C9-C10-C11  119.1
C9-C10-C15  123.7

## CNc1nncc(NCC(F)(F)c2nnn(C(C)=O)n2)c1C

bond     length (Å)
C1-N2    1.463
N2-C3    1.397
C3:N4    1.335
N4:N5    1.331
N5:C6    1.322
C6:C7    1.407
C7-N8    1.386
N8-C9    1.445
C9-C10   1.527
C10-F11  1.352
C10-F12  1.356
C10-C13  1.498
C13:N14  1.356
N14:N15  1.301
N15:N16  1.332
N16-C17  1.463
C17-C18  1.490
C17=O19  1.190
N16:N20  1.326
C7:C21   1.389
C21-C22  1.498
C21:C3   1.404
N20:C13  1.318

angle       value (degrees)
C1-N2-C3    116.2
N2-C3-N4    114.9
N2-C3-C21   120.9
N4-C3-C21   124.0
C3-N4-N5    119.3
N4-N5-C6    119.9
N5-C6-C7    123.4
C6-C7-N8    121.9
C6-C7-C21   117.2
N8-C7-C21   120.9
C7-N8-C9    122.4
N8-C9-C10   113.0
C9-C10-F11  108.6
C9-C10-F12  108.8

## CNc1nncc(NO[Si](C)(C)C)c1CO

bond      length (Å)
C1-N2     1.451
N2-C3     1.370
C3:N4     1.334
N4:N5     1.336
N5:C6     1.318
C6:C7     1.406
C7-N8     1.410
N8-O9     1.445
O9-Si10   1.685
Si10-C11  1.859
Si10-C12  1.856
Si10-C13  1.854
C7:C14    1.373
C14-C15   1.497
C15-O16   1.424
C14:C3    1.417

angle        value (degrees)
C1-N2-C3     119.5
N2-C3-N4     116.9
N2-C3-C14    119.1
N4-C3-C14    123.9
C3-N4-N5     119.2
N4-N5-C6     119.9
N5-C6-C7     123.3
C6-C7-N8     119.1
C6-C7-C14    117.9
N8-C7-C14    122.9
C7-N8-O9     109.8
N8-O9-Si10   111.4
O9-Si10-C11  108.7
O9-Si10-C12  111.3

## CNc1nncc2ccc(C(=O)Oc3csnn3)c(C=O)c12

bond     length (Å)
C1-N2    1.454
N2-C3    1.367
C3:N4    1.320
N4:N5    1.356
N5:C6    1.302
C6:C7    1.422
C7:C8    1.407
C8:C9    1.368
C9:C10   1.409
C10-C11  1.482
C11=O12  1.204
C11-O13  1.353
O13-C14  1.366
C14:C15  1.370
C15:S16  1.686
S16:N17  1.676
N17:N18  1.287
C10:C19  1.391
C19-C20  1.508
C20=O21  1.209
C19:C22  1.420
C22:C3   1.452
C22:C7   1.407
N18:C14  1.358

angle       value (degrees)
C1-N2-C3    118.9
N2-C3-N4    115.6
N2-C3-C22   121.5
N4-C3-C22   122.9
C3-N4-N5    121.2
N4-N5-C6    119.4
N5-C6-C7    123.8
C6-C7-C8    120.8
C6-C7-C22   118.1
C8-C7-C22   121.1
C7-C8-C9    120.1
C8-C9-C10   119.6
C9-C10-C11  120.2
C9-C10-C19  121.5

## CNc1nncc2cccc(Oc3cccnc3C)c12

bond     length (Å)
C1-N2    1.447
N2-C3    1.356
C3:N4    1.323
N4:N5    1.357
N5:C6    1.302
C6:C7    1.424
C7:C8    1.408
C8:C9    1.372
C9:C10   1.404
C10:C11  1.377
C11-O12  1.377
O12-C13  1.385
C13:C14  1.381
C14:C15  1.389
C15:C16  1.387
C16:N17  1.336
N17:C18  1.336
C18-C19  1.497
C11:C20  1.416
C20:C3   1.448
C20:C7   1.405
C18:C13  1.398

angle        value (degrees)
C1-N2-C3     120.9
N2-C3-N4     115.6
N2-C3-C20    121.4
N4-C3-C20    122.9
C3-N4-N5     120.7
N4-N5-C6     119.7
N5-C6-C7     124.1
C6-C7-C8     121.6
C6-C7-C20    117.3
C8-C7-C20    121.1
C7-C8-C9     119.6
C8-C9-C10    120.5
C9-C10-C11   120.1
C10-C11-O12  121.6